Geometry and vibrations of CCO[C@@H]1C[C@@H](C(C)(C)C)C1, C10H20O, computed (gas phase, Å, at the energy minimum)

Frequencies (harmonic, cm-1): 51, 77, 81, 128, 154, 218, 230, 243, 257, 267, 291, 295, 343, 379, 396, 427, 462, 478, 487, 697, 708, 814, 826, 860, 899, 934, 946, 950, 959, 961, 994, 1004, 1040, 1060, 1090, 1101, 1105, 1155, 1178, 1190, 1213, 1220, 1250, 1257, 1275, 1279, 1306, 1308, 1309, 1371, 1382, 1400, 1402, 1408, 1428, 1444, 1467, 1488, 1491, 1492, 1492, 1496, 1509, 1512, 1515, 1524, 1533, 2982, 3008, 3016, 3023, 3025, 3031, 3049, 3050, 3061, 3073, 3098, 3100, 3103, 3104, 3106, 3109, 3119, 3129, 3130, 3134
Zero-point energy: 7.746 eV
Entropy at 298.15 K (vibrations below 60 cm^-1 counted as 60): 463.3 J/(mol K)
Rotational constants (GHz): 2.780, 0.481, 0.466

31
CCO[C@@H]1C[C@@H](C(C)(C)C)C1
H 1.5199 0.4062 -2.9038
H 2.7741 -0.5826 -2.1439
H 1.5244 -0.5325 -0.1776
H 2.8015 -0.8861 -4.6164
C -1.7487 -0.1765 2.7503
H 0.6233 1.0645 3.2007
H -2.4969 2.1292 1.4904
C 0.5927 -0.6579 -0.7401
C 2.0342 -1.3693 -4.0132
C -0.2371 0.6455 -0.7763
H -1.6614 0.2315 3.7584
H -2.1980 0.1234 0.1357
H 2.3390 -2.3952 -3.8167
H -0.7805 0.7210 -1.7177
H 0.9407 -0.3673 2.2266
H -2.8045 -0.1749 2.4751
H -1.3464 2.5241 2.7707
H 1.1556 1.2448 1.5325
H -0.8839 2.7182 1.0797
C -0.5104 -1.3258 0.0836
O 0.8537 -1.3023 -1.9590
C -0.9300 0.6524 1.7616
C 1.8387 -0.6254 -2.7149
H 0.2828 1.5829 -0.5853
H 1.1057 -1.3886 -4.5802
C -1.1308 0.0712 0.3570
H -1.1409 -1.9310 -0.5651
C -1.4440 2.0910 1.7741
H -1.4078 -1.2118 2.7769
H -0.1997 -1.9231 0.9387
C 0.5347 0.6443 2.1981